## Computed enthalpies of isomers (isolated molecules, 298.15 K, ±0.018 eV)

### C5H6N2O2S2

isomer,ΔH relative to the lowest isomer listed (eV)
COC(=O)Sc1sncc1N,0.000
CS(=O)(=O)c1cnc(S)nc1,0.453
CS(=O)(=O)c1ccnc(S)n1,0.466
C=Cc1csc(S(N)(=O)=O)n1,0.743
C=Cc1cc(S(N)(=O)=O)sn1,0.846

### C12H17ClFN3O5S

isomer,ΔH relative to the lowest isomer listed (eV)
CC(C)(C=O)n1cncc1O[C@](F)(Cl)C[C@H](/C=N\O)S(C)(=O)=O,0.000
CC(C)(C=O)n1cncc1O[C@](F)(Cl)C[C@@H](/C=N/O)S(C)(=O)=O,0.021
CC(C)(C=O)n1cncc1O[C@](F)(Cl)C[C@@H](/C=N\O)S(C)(=O)=O,0.079
CC(C)(C=O)n1cncc1O[C@](F)(Cl)C[C@H](/C=N/O)S(C)(=O)=O,0.178